Distorted molecules: computed positions (Å) and forces (eV/Å, ±0.009); atoms in the order of the SMILES, hydrogens last

**C=C[C@@H](OC(=O)CN(C)C)c1ccncc1**

Energy above the relaxed shape: 0.353 eV

32
positions, forces
C -0.124 3.981 -1.134 0.385 4.665 -4.313
C 0.100 2.735 -1.300 0.335 -3.273 0.546
C -0.012 1.821 -0.122 0.068 -0.395 0.018
O -0.970 0.808 -0.474 -0.013 -0.031 0.054
C -1.498 0.131 0.564 0.004 -0.033 -0.043
O -1.308 0.413 1.718 0.004 0.020 0.019
C -2.316 -1.042 0.078 -0.021 -0.009 0.017
N -1.430 -2.139 -0.288 0.004 0.005 0.021
C -0.835 -2.742 0.897 -0.005 0.003 -0.007
C -2.169 -3.138 -1.041 0.018 -0.010 0.008
C 1.318 1.184 0.210 -0.038 -0.025 0.014
C 2.290 1.923 0.876 0.026 0.012 0.013
C 3.516 1.332 1.146 -0.022 0.022 -0.003
N 3.830 0.080 0.800 0.015 -0.009 0.002
C 2.889 -0.615 0.159 0.000 -0.024 -0.021
C 1.630 -0.118 -0.161 0.004 -0.019 0.000
H -0.407 4.508 -0.286 -0.461 0.351 1.663
H 0.007 4.689 -2.078 -0.306 -1.450 2.054
H 0.394 2.272 -2.235 -0.022 0.193 0.006
H -0.378 2.367 0.748 0.015 -0.015 -0.032
H -3.019 -1.321 0.874 0.007 0.004 -0.015
H -2.874 -0.738 -0.806 0.003 0.005 -0.003
H -1.597 -3.171 1.565 0.008 0.003 -0.005
H -0.156 -3.535 0.588 -0.003 0.009 0.007
H -0.270 -2.000 1.457 -0.008 -0.009 -0.008
H -2.568 -2.694 -1.950 -0.007 0.007 -0.014
H -3.003 -3.563 -0.462 -0.008 -0.006 0.003
H -1.498 -3.949 -1.317 0.001 0.001 -0.002
H 2.098 2.942 1.184 0.005 -0.013 0.000
H 4.284 1.887 1.668 0.002 -0.002 0.002
H 3.154 -1.629 -0.117 -0.001 0.013 0.005
H 0.908 -0.742 -0.673 0.007 0.011 0.010

**O=C(C[SiH3])O/N=C\Oc1ccccc1**

Energy above the relaxed shape: 9.857 eV

25
positions, forces
O 1.532 -0.362 3.722 2.107 2.629 8.278
C 1.151 -1.031 2.868 1.269 3.067 1.460
C 1.559 -2.307 2.728 -0.847 -12.519 -0.877
Si 3.297 -2.882 1.870 -1.969 11.653 1.709
O 0.780 -0.366 1.888 -4.229 -0.119 -9.860
N 0.400 0.951 1.857 3.123 -1.229 7.834
C -0.090 1.278 0.834 -0.009 -8.797 -6.396
O -0.240 0.393 -0.305 -0.226 2.544 0.584
C -0.991 1.079 -1.373 -1.734 0.835 13.045
C -0.870 0.626 -2.481 0.708 -0.974 -12.972
C -1.733 1.241 -3.653 8.801 -2.969 -0.249
C -2.597 2.129 -3.305 -1.378 0.078 1.829
C -2.852 2.318 -1.926 -4.517 2.160 -2.597
C -2.124 1.789 -0.942 -1.540 1.782 1.652
H 0.750 -3.146 2.003 1.971 2.798 1.824
H 1.464 -3.045 3.844 0.493 2.778 -3.205
H 3.341 -2.304 0.548 0.051 0.012 -0.622
H 3.325 -4.077 1.893 0.418 -9.781 0.309
H 4.200 -2.074 2.751 0.289 -0.684 -0.345
H -0.337 2.125 0.587 -2.512 9.035 -1.605
H 0.107 0.248 -2.630 0.454 -1.312 -0.982
H -1.041 1.391 -4.616 -2.378 -1.250 1.502
H -3.238 2.370 -4.070 -1.515 1.868 -1.295
H -3.878 2.883 -1.982 1.974 -0.857 1.896
H -2.534 2.021 0.081 1.197 -0.748 -0.918

**[N-]=[N+]=NC(=O)[C@@H]1CCC[C@@H]1S**

Energy above the relaxed shape: 3.301 eV

20
positions, forces
N 1.220 -4.461 1.672 -3.985 4.644 -3.814
N 0.619 -3.610 1.048 3.989 -1.069 2.517
N 0.157 -2.559 0.485 -3.024 -5.202 1.321
C 0.879 -1.472 0.180 6.248 -0.955 1.752
O 2.097 -1.505 0.479 -1.978 1.169 -0.943
C 0.123 -0.431 -0.467 -0.137 0.909 -0.508
C 1.023 0.820 -0.953 -6.434 0.040 2.982
C -0.133 2.091 -0.829 2.633 -3.761 6.808
C -1.457 1.448 -0.304 6.565 -7.174 -5.699
C -0.983 0.044 0.464 -1.688 2.587 -2.052
S -0.597 0.396 2.124 1.781 0.811 0.794
H -0.437 -1.019 -1.229 0.514 0.984 -0.306
H 1.301 0.558 -1.873 1.311 -0.268 -3.738
H 1.812 0.937 -0.298 1.612 0.335 1.203
H -0.178 2.486 -1.728 -0.361 2.657 -3.850
H 0.303 2.698 0.082 -0.812 -0.394 -2.397
H -1.964 1.975 0.258 -4.953 5.197 5.373
H -1.984 1.099 -1.186 -0.522 0.097 -0.021
H -1.826 -0.639 0.510 0.007 -0.128 -0.192
H 0.502 1.150 1.739 -0.768 -0.480 0.770

**CC[C@@](C)(N)C#N**

Energy above the relaxed shape: 1.568 eV

17
positions, forces
C 0.240 0.219 -2.056 0.512 -0.191 1.028
C -0.498 -0.379 -0.837 -2.616 6.920 -0.665
C -0.029 -0.004 0.539 3.052 0.727 -1.167
C -0.859 -0.562 1.585 0.493 -1.235 3.875
N 1.389 -0.448 0.688 -2.810 -1.277 -5.433
C -0.032 1.430 0.694 -0.281 8.819 0.365
N -0.041 2.668 0.789 0.096 -7.199 -0.496
H 1.242 -0.273 -2.056 -0.474 0.678 -0.415
H 0.332 1.345 -1.889 -0.069 -1.538 -0.632
H -0.283 -0.066 -2.996 0.399 0.513 0.707
H -1.574 0.098 -0.839 1.635 -1.086 -0.265
H -0.612 -1.341 -0.817 -0.454 -5.706 -0.436
H -1.872 -0.176 1.659 -0.005 -0.173 -0.406
H -0.365 -0.309 2.612 -0.870 -0.350 -1.619
H -0.781 -1.653 1.524 -0.541 0.133 -0.017
H 1.976 -0.106 -0.073 -0.220 -0.002 0.788
H 1.717 -0.334 1.538 2.152 0.964 4.787

**C/N=C(/CC#N)CC(F)(F)F**

Energy above the relaxed shape: 0.402 eV

18
positions, forces
C -0.396 -2.379 0.325 -0.938 1.791 0.026
N -0.299 -1.404 -0.795 -0.087 -2.113 0.147
C -0.180 -0.188 -0.571 0.078 2.385 0.704
C -0.021 0.752 -1.768 -3.269 -0.697 0.345
C -1.090 1.807 -1.758 3.411 -3.281 -0.130
N -1.914 2.575 -1.717 -2.690 2.549 0.149
C -0.199 0.514 0.806 0.495 -3.344 0.682
C 1.187 0.764 1.341 0.492 1.419 -1.665
F 1.964 -0.293 1.435 0.019 -0.881 0.112
F 1.148 1.358 2.501 -0.155 0.321 1.262
F 1.865 1.629 0.510 -0.419 -0.369 0.159
H 0.420 -2.231 1.017 0.358 -0.347 0.043
H -0.451 -3.355 -0.090 0.230 -0.722 -0.184
H -1.327 -2.198 0.903 0.372 -0.117 -0.383
H 0.890 1.220 -1.742 2.295 1.078 -0.059
H -0.156 0.142 -2.650 0.190 0.020 -0.268
H -0.665 -0.202 1.560 0.334 1.116 -0.919
H -0.718 1.425 0.781 -0.715 1.192 -0.022

**N#CCC(=O)/C=C/B(O)O**

Energy above the relaxed shape: 9.184 eV

16
positions, forces
N -1.828 -2.263 1.592 -10.205 -7.165 32.955
C -1.540 -2.042 0.675 10.029 6.436 -33.957
C -1.097 -2.096 -0.742 13.455 -14.471 17.223
C 0.669 -1.673 -0.747 -6.218 -1.533 -1.929
O 1.281 -2.461 -1.364 2.674 -1.629 -0.559
C 0.865 -0.330 -0.506 -2.365 5.098 4.462
C -0.206 0.568 0.105 6.446 -3.695 -3.984
B 0.461 1.910 0.388 -6.960 3.117 2.667
O 1.634 2.380 0.347 6.710 4.002 0.801
O -0.570 2.807 0.904 2.394 3.583 0.422
H -1.034 -3.110 -1.063 -0.269 -0.503 -0.218
H -1.447 -1.577 -1.233 -10.937 15.891 -15.182
H 1.862 0.052 -0.367 0.412 -0.078 -0.305
H -1.168 0.289 -0.191 -1.569 0.089 0.549
H 1.932 3.348 0.777 -1.793 -4.327 -1.873
H -0.163 3.858 1.136 -1.804 -4.816 -1.073